# Calculated geometry of N#CC[SiH2]C[C@H]1CO1, C5H9NOSi (isolated molecules, Å, at the energy minimum)

Rotational constants (GHz): 2.282, 1.275, 1.001

17
N#CC[SiH2]C[C@H]1CO1 C5H9NOSi
C -0.804 1.140 -0.808
H -0.113 -0.343 2.074
C -2.154 0.620 -1.012
H 0.156 -0.686 -1.390
H 2.864 -0.373 -0.020
C 0.782 -0.843 1.705
H -2.270 -0.383 -1.403
C 0.429 0.333 -1.108
H 0.959 0.774 -1.955
H -0.676 2.217 -0.819
O -1.591 0.684 0.305
H 1.472 -0.993 2.535
C 0.406 -2.129 1.143
Si 1.576 0.233 0.369
H 1.813 1.573 0.942
H -2.977 1.301 -1.184
N 0.127 -3.126 0.626